**Geometry and vibrations, calculated (isolated molecules, Å, at the energy minimum)**

CC(C)(C)/C=C(/F)C1CC1, C9H15F

25
CC(C)(C)/C=C(/F)C1CC1
C -1.4876 0.0579 -1.5481
C -0.4786 0.9381 -0.8033
C 0.9381 0.5924 -1.2577
C -0.7491 2.4041 -1.1582
C -0.7015 0.7958 0.6843
C -0.0682 0.0467 1.5834
F -0.4928 0.1683 2.8745
C 1.0487 -0.9162 1.4624
C 0.9390 -2.2176 2.2086
C 0.8597 -2.2096 0.7131
H -1.4030 0.2125 -2.6254
H -1.3122 -0.9967 -1.3377
H -2.5081 0.2987 -1.2486
H 1.6775 1.1645 -0.6964
H 1.1590 -0.4650 -1.1397
H 1.0473 0.8435 -2.3137
H -0.0507 3.0626 -0.6411
H -0.6376 2.5604 -2.2316
H -1.7618 2.6932 -0.8751
H -1.5099 1.3971 1.0880
H 2.0363 -0.4780 1.4151
H 1.8340 -2.6005 2.6729
H 0.0274 -2.3871 2.7598
H 1.7012 -2.5862 0.1514
H -0.1067 -2.3786 0.2631

Harmonic vibrations (cm^-1): 36, 45, 133, 148, 219, 242, 254, 282, 295, 311, 335, 363, 400, 478, 496, 572, 605, 734, 796, 814, 832, 882, 933, 945, 949, 954, 962, 997, 1052, 1054, 1062, 1083, 1089, 1128, 1162, 1207, 1227, 1247, 1254, 1309, 1339, 1397, 1402, 1422, 1434, 1476, 1486, 1490, 1495, 1508, 1512, 1516, 1526, 1735, 3025, 3028, 3037, 3101, 3102, 3107, 3110, 3113, 3144, 3147, 3147, 3158, 3165, 3236, 3252
Zero-point energy: 137.9 kcal/mol
Entropy at 298.15 K (vibrations below 60 cm^-1 counted as 60): 431.3 J/(mol K)
Rotational constants (GHz): 2.062, 0.877, 0.734

O=C(O)N(CCO)C1CCC1, C7H13NO3

24
O=C(O)N(CCO)C1CCC1
O -1.4490 1.4344 2.2163
C -0.5656 0.6557 1.8937
O 0.3051 0.1661 2.8041
N -0.3587 0.2026 0.6424
C -1.3479 0.5558 -0.3746
C -1.2001 1.9631 -0.9343
O -1.7624 2.9603 -0.1130
C 0.7379 -0.6799 0.2970
C 1.5396 -0.4409 -0.9979
C 1.7115 -1.9755 -1.0834
C 0.4638 -2.1202 -0.1818
H 0.0567 0.5948 3.6301
H -1.2399 -0.1636 -1.1842
H -2.3464 0.4391 0.0469
H -0.1376 2.1598 -1.1188
H -1.7186 2.0095 -1.8938
H -1.7196 2.6484 0.8009
H 1.4189 -0.7050 1.1405
H 2.4240 0.1885 -0.9350
H 0.9003 -0.0837 -1.8043
H 1.6753 -2.4291 -2.0693
H 2.6127 -2.3041 -0.5700
H -0.4438 -2.1720 -0.7824
H 0.4438 -2.9042 0.5709

Harmonic vibrations (cm^-1): 37, 67, 96, 122, 126, 187, 260, 266, 334, 402, 423, 490, 527, 536, 546, 591, 676, 741, 788, 794, 844, 914, 923, 929, 958, 961, 1022, 1054, 1095, 1117, 1129, 1160, 1200, 1213, 1241, 1255, 1263, 1269, 1277, 1295, 1300, 1347, 1388, 1399, 1434, 1475, 1483, 1488, 1496, 1504, 1518, 1530, 1758, 2997, 3058, 3067, 3070, 3073, 3080, 3121, 3125, 3131, 3142, 3155, 3698, 3808
Zero-point energy: 129.8 kcal/mol
Entropy at 298.15 K (vibrations below 60 cm^-1 counted as 60): 435.1 J/(mol K)
Rotational constants (GHz): 1.577, 0.818, 0.603

CC(C)[C@@H](C)CCCc1ccccc1, C14H22

36
CC(C)[C@@H](C)CCCc1ccccc1
C 3.2286 0.2235 -2.2454
C 2.1069 0.0564 -1.2249
C 1.3147 -1.2154 -1.5125
C 1.2283 1.3172 -1.1329
C 0.5858 1.6988 -2.4641
C 0.1382 1.2087 -0.0650
C 0.6318 0.8619 1.3324
C -0.5009 0.8327 2.3627
C -1.5285 -0.2232 2.0524
C -2.8063 0.1173 1.6136
C -3.7378 -0.8646 1.2890
C -3.4012 -2.2080 1.3999
C -2.1286 -2.5621 1.8387
C -1.2032 -1.5771 2.1614
H 3.7682 1.1591 -2.0906
H 3.9439 -0.5952 -2.1649
H 2.8428 0.2213 -3.2651
H 2.5835 -0.0657 -0.2482
H 1.9822 -2.0776 -1.5293
H 0.8242 -1.1632 -2.4854
H 0.5488 -1.4030 -0.7597
H 1.8977 2.1353 -0.8401
H -0.1018 0.9230 -2.8035
H 0.0104 2.6182 -2.3529
H 1.3243 1.8635 -3.2469
H -0.3905 2.1667 -0.0195
H -0.6065 0.4730 -0.3808
H 1.3856 1.5892 1.6463
H 1.1210 -0.1144 1.3287
H -0.9874 1.8098 2.3973
H -0.0807 0.6498 3.3539
H -3.0724 1.1629 1.5217
H -4.7235 -0.5798 0.9484
H -4.1220 -2.9729 1.1487
H -1.8591 -3.6049 1.9316
H -0.2161 -1.8614 2.5050

Harmonic vibrations (cm^-1): 20, 29, 42, 71, 116, 149, 185, 210, 217, 248, 253, 294, 312, 342, 364, 401, 406, 411, 494, 520, 547, 583, 629, 710, 732, 755, 766, 817, 858, 872, 908, 927, 930, 959, 968, 979, 986, 1003, 1014, 1018, 1025, 1050, 1061, 1084, 1100, 1137, 1150, 1171, 1174, 1198, 1206, 1222, 1232, 1248, 1304, 1318, 1332, 1352, 1356, 1360, 1375, 1379, 1387, 1406, 1413, 1416, 1425, 1485, 1487, 1492, 1495, 1499, 1502, 1509, 1515, 1519, 1521, 1533, 1632, 1654, 2992, 3011, 3023, 3028, 3029, 3030, 3034, 3037, 3055, 3072, 3084, 3099, 3103, 3104, 3106, 3110, 3121, 3165, 3169, 3184, 3193, 3206
Zero-point energy: 205.5 kcal/mol
Entropy at 298.15 K (vibrations below 60 cm^-1 counted as 60): 507.9 J/(mol K)
Rotational constants (GHz): 1.173, 0.339, 0.324

CN(C)[C@@H]1CC(=O)N(C2CC2)C1, C9H16N2O

28
CN(C)[C@@H]1CC(=O)N(C2CC2)C1
C 3.0607 0.4531 -1.4254
N 1.6544 0.8206 -1.3953
C 1.5333 2.2646 -1.2799
C 0.9762 0.1587 -0.2956
C 1.0011 -1.3640 -0.3913
C -0.3041 -1.8116 0.2396
O -0.6099 -2.9435 0.5478
N -1.0880 -0.6973 0.3855
C -2.4613 -0.7606 0.7546
C -2.9202 0.1251 1.8798
C -2.7990 -1.3593 2.0805
C -0.5242 0.4735 -0.2584
H 3.5464 0.9604 -2.2567
H 3.5827 0.7323 -0.4965
H 3.1672 -0.6191 -1.5712
H 2.0473 2.7351 -2.1157
H 0.4875 2.5621 -1.3167
H 1.9722 2.6458 -0.3443
H 1.4137 0.4639 0.6711
H 1.8434 -1.8428 0.1000
H 0.9873 -1.6716 -1.4393
H -3.1549 -0.9286 -0.0609
H -3.9054 0.5588 1.8069
H -2.1713 0.7504 2.3420
H -1.9688 -1.7237 2.6631
H -3.7002 -1.9477 2.1428
H -0.9031 0.5960 -1.2793
H -0.7630 1.3696 0.3127

Harmonic vibrations (cm^-1): 58, 69, 86, 126, 142, 193, 215, 255, 267, 322, 327, 350, 413, 436, 500, 538, 555, 624, 652, 755, 789, 839, 869, 898, 927, 940, 970, 1035, 1060, 1069, 1074, 1077, 1091, 1105, 1127, 1134, 1163, 1179, 1199, 1202, 1224, 1244, 1258, 1279, 1288, 1300, 1317, 1364, 1391, 1414, 1443, 1455, 1468, 1469, 1479, 1497, 1502, 1511, 1514, 1519, 1538, 1779, 2913, 2939, 2944, 3006, 3056, 3086, 3088, 3092, 3131, 3134, 3135, 3138, 3150, 3167, 3240, 3262
Zero-point energy: 154.9 kcal/mol
Entropy at 298.15 K (vibrations below 60 cm^-1 counted as 60): 453.4 J/(mol K)
Rotational constants (GHz): 1.884, 0.559, 0.452